Electron affinities of radicals (computed, isolated molecules, 298.15 K, ±0.02 eV)

radical: anion, electron affinity (eV)
C=C(C=C[Si](C)(C)C)C[NH]: C=C(C=C[Si](C)(C)C)C[NH-], 1.126